# Enthalpies of isomers (calculated, gas phase, 298.15 K)

## C6H7ClOS (±0.018 eV)

isomer: enthalpy above the lowest of these (eV)
COc1ccc(CCl)s1: 0.506
OCCc1sccc1Cl: 0.000

## C8H7F2NO2 (±0.01 eV)

CC#C[C@@H]1C(=O)NC(=O)[C@@H]1C(F)F: 0.121
CC#C[C@@H]1C(=O)NC(=O)[C@H]1C(F)F: 0.000

## C15H14N6 (±0.013 eV)

CN(C)c1ccc2cnnnc2c1/C=C/c1ccncn1: 0.000
CN(C)c1ccc2cnnnc2c1/C=C\c1ccncn1: 0.094

## C9H12N2O2S (±0.01 eV)

CC(=O)[C@@H]1Sc2cn(C)cc2[C@@H]1NO: 0.032
CC(=O)[C@@H]1Sc2cn(C)cc2[C@H]1NO: 0.000

## C6H13N3O3 (±0.02 eV)

CN(C)CNC(=O)[C@@H](N)C(=O)O: 0.103
CC(=O)O[C@@H](N)C(=O)NCCN: 0.000

## C6H10BNO4 (±0.01 eV)

CC[C@@H]1C(=O)NC(=O)[C@H]1B(O)O: 0.000
CC[C@@H]1C(=O)NC(=O)[C@@H]1B(O)O: 0.048

## C17H17BrClNO3S (±0.015 eV)

CO/C(=C/Sc1cccnc1)c1c(CCO)cc(Cl)c(OC)c1Br: 0.000
CO/C(=C\Sc1cccnc1)c1c(CCO)cc(Cl)c(OC)c1Br: 0.109

## C4H7BrO3 (±0.016 eV)

OC(O)(Br)C[C@@H]1CO1: 1.623
COC(=O)[C@@H](Br)CO: 0.729
O=C(CCO)[C@@H](O)Br: 0.927
O=C(CBr)OCCO: 0.799
CC(=O)O[C@@H](Br)CO: 0.544
O=C(O)CC[C@@H](O)Br: 0.000
O=C(O)C[C@@H](Br)CO: 0.178
COC[C@@H](Br)C(=O)O: 0.824